Conformers (calculated, gas phase, atoms numbered as in the SMILES, hydrogens last, machine-learned potential, ±0.4 kJ/mol)

**C=C[C@H](c1ccccc1)c1ccc(OC)cc1**

{"conformer": "1", "shape": "C1-C2-C3-C4 2°; C2-C3-C4-C5 -84°; C2-C3-C10-C11 30°; C12-C13-O14-C15 0°", "delta_e_kj_per_mol": 0.00}
{"conformer": "2", "shape": "C1-C2-C3-C4 125°; C2-C3-C4-C5 -30°; C2-C3-C10-C11 -86°; C12-C13-O14-C15 179°", "delta_e_kj_per_mol": 0.02}
{"conformer": "3", "shape": "C1-C2-C3-C4 3°; C2-C3-C4-C5 -84°; C2-C3-C10-C11 30°; C12-C13-O14-C15 -179°", "delta_e_kj_per_mol": 0.54}
{"conformer": "4", "shape": "C1-C2-C3-C4 -118°; C2-C3-C4-C5 -79°; C2-C3-C10-C11 168°; C12-C13-O14-C15 180°", "delta_e_kj_per_mol": 2.39}
{"conformer": "5", "shape": "C1-C2-C3-C4 -116°; C2-C3-C4-C5 -175°; C2-C3-C10-C11 -91°; C12-C13-O14-C15 179°", "delta_e_kj_per_mol": 3.31}

**C=C[C@H](c1ccccc1)c1ccncc1**

{"conformer": "1", "shape": "C1-C2-C3-C4 126°; C2-C3-C4-C5 -31°; C2-C3-C10-C11 -96°", "delta_e_kj_per_mol": 0.00}
{"conformer": "2", "shape": "C1-C2-C3-C4 1°; C2-C3-C4-C5 -83°; C2-C3-C10-C11 -157°", "delta_e_kj_per_mol": 0.00}
{"conformer": "3", "shape": "C1-C2-C3-C4 -119°; C2-C3-C4-C5 -76°; C2-C3-C10-C11 -16°", "delta_e_kj_per_mol": 1.76}
{"conformer": "4", "shape": "C1-C2-C3-C4 -113°; C2-C3-C4-C5 -25°; C2-C3-C10-C11 99°", "delta_e_kj_per_mol": 4.26}
{"conformer": "5", "shape": "C1-C2-C3-C4 -17°; C2-C3-C4-C5 -54°; C2-C3-C10-C11 -64°", "delta_e_kj_per_mol": 8.39}

**C=CC[C@H](C(=C)C)c1ccccc1**

{"conformer": "1", "shape": "C1-C2-C3-C4 118°; C2-C3-C4-C5 -175°; C3-C4-C5-C6 -10°; C3-C4-C8-C9 -110°", "delta_e_kj_per_mol": 0.00}
{"conformer": "2", "shape": "C1-C2-C3-C4 -116°; C2-C3-C4-C5 -172°; C3-C4-C5-C6 -10°; C3-C4-C8-C9 -110°", "delta_e_kj_per_mol": 1.18}
{"conformer": "3", "shape": "C1-C2-C3-C4 -120°; C2-C3-C4-C5 -67°; C3-C4-C5-C6 -17°; C3-C4-C8-C9 -104°", "delta_e_kj_per_mol": 2.99}
{"conformer": "4", "shape": "C1-C2-C3-C4 127°; C2-C3-C4-C5 -59°; C3-C4-C5-C6 122°; C3-C4-C8-C9 21°", "delta_e_kj_per_mol": 3.94}
{"conformer": "5", "shape": "C1-C2-C3-C4 118°; C2-C3-C4-C5 -172°; C3-C4-C5-C6 115°; C3-C4-C8-C9 -146°", "delta_e_kj_per_mol": 4.82}

**C=CC[C@H](C)c1ccccc1**

{"conformer": "1", "shape": "C1-C2-C3-C4 118°; C2-C3-C4-C5 -176°; C3-C4-C6-C7 -117°", "delta_e_kj_per_mol": 0.00}
{"conformer": "2", "shape": "C1-C2-C3-C4 -117°; C2-C3-C4-C5 -174°; C3-C4-C6-C7 -118°", "delta_e_kj_per_mol": 1.26}
{"conformer": "3", "shape": "C1-C2-C3-C4 119°; C2-C3-C4-C5 -64°; C3-C4-C6-C7 -115°", "delta_e_kj_per_mol": 1.34}
{"conformer": "4", "shape": "C1-C2-C3-C4 -115°; C2-C3-C4-C5 66°; C3-C4-C6-C7 -81°", "delta_e_kj_per_mol": 2.58}
{"conformer": "5", "shape": "C1-C2-C3-C4 -114°; C2-C3-C4-C5 -63°; C3-C4-C6-C7 -115°", "delta_e_kj_per_mol": 3.16}

**C=CC[C@H](COC)c1ccccc1**

{"conformer": "1", "shape": "C1-C2-C3-C4 -118°; C2-C3-C4-C5 -173°; C3-C4-C5-O6 61°; C4-C5-O6-C7 -180°; C3-C4-C8-C9 -123°", "delta_e_kj_per_mol": 0.00}
{"conformer": "2", "shape": "C1-C2-C3-C4 114°; C2-C3-C4-C5 -60°; C3-C4-C5-O6 -55°; C4-C5-O6-C7 179°; C3-C4-C8-C9 -119°", "delta_e_kj_per_mol": 0.75}
{"conformer": "3", "shape": "C1-C2-C3-C4 119°; C2-C3-C4-C5 -172°; C3-C4-C5-O6 -55°; C4-C5-O6-C7 -177°; C3-C4-C8-C9 62°", "delta_e_kj_per_mol": 1.41}
{"conformer": "4", "shape": "C1-C2-C3-C4 -115°; C2-C3-C4-C5 -168°; C3-C4-C5-O6 -55°; C4-C5-O6-C7 -177°; C3-C4-C8-C9 63°", "delta_e_kj_per_mol": 2.85}
{"conformer": "5", "shape": "C1-C2-C3-C4 -115°; C2-C3-C4-C5 -172°; C3-C4-C5-O6 55°; C4-C5-O6-C7 71°; C3-C4-C8-C9 59°", "delta_e_kj_per_mol": 4.19}

**C=CC[C@H](Cc1ccccc1)c1ccccc1**

{"conformer": "1", "shape": "C1-C2-C3-C4 119°; C2-C3-C4-C5 -68°; C3-C4-C5-C6 171°; C4-C5-C6-C7 -88°; C3-C4-C12-C13 -129°", "delta_e_kj_per_mol": 0.00}
{"conformer": "2", "shape": "C1-C2-C3-C4 -118°; C2-C3-C4-C5 -174°; C3-C4-C5-C6 173°; C4-C5-C6-C7 96°; C3-C4-C12-C13 -125°", "delta_e_kj_per_mol": 0.74}
{"conformer": "3", "shape": "C1-C2-C3-C4 129°; C2-C3-C4-C5 -66°; C3-C4-C5-C6 -66°; C4-C5-C6-C7 95°; C3-C4-C12-C13 29°", "delta_e_kj_per_mol": 1.05}
{"conformer": "4", "shape": "C1-C2-C3-C4 117°; C2-C3-C4-C5 -176°; C3-C4-C5-C6 65°; C4-C5-C6-C7 72°; C3-C4-C12-C13 62°", "delta_e_kj_per_mol": 1.59}
{"conformer": "5", "shape": "C1-C2-C3-C4 -117°; C2-C3-C4-C5 -173°; C3-C4-C5-C6 65°; C4-C5-C6-C7 -104°; C3-C4-C12-C13 -120°", "delta_e_kj_per_mol": 2.69}